**Conformers (calculated, isolated molecules, atoms numbered as in the SMILES, hydrogens last, ±0.4 kJ/mol)**

CC(=O)NC(F)(F)[C@@H]1CCc2ccc([C@H](C)c3nnn[nH]3)cc21

| conformer | shape | energy above the lowest (kJ/mol) |
| --- | --- | --- |
| 1 | C1-C2-N4-C5 39°; C2-N4-C5-F6 36°; N4-C5-C8-C9 74°; C13-C14-C15-C16 58°; C14-C15-C17-N18 112°; hydrogen bond N21-H···O3 1.97 Å | 0.0 |
| 2 | C1-C2-N4-C5 164°; C2-N4-C5-F6 -69°; N4-C5-C8-C9 168°; C13-C14-C15-C16 12°; C14-C15-C17-N18 -176° | 3.9 |
| 3 | C1-C2-N4-C5 167°; C2-N4-C5-F6 -72°; N4-C5-C8-C9 169°; C13-C14-C15-C16 -14°; C14-C15-C17-N18 76° | 10.3 |
| 4 | C1-C2-N4-C5 21°; C2-N4-C5-F6 55°; N4-C5-C8-C9 64°; C13-C14-C15-C16 69°; C14-C15-C17-N18 134° | 11.8 |
| 5 | C1-C2-N4-C5 167°; C2-N4-C5-F6 177°; N4-C5-C8-C9 -179°; C13-C14-C15-C16 8°; C14-C15-C17-N18 -167° | 13.9 |

CC(=O)NC(F)(F)c1cnno1

| conformer | shape | energy above the lowest (kJ/mol) |
| --- | --- | --- |
| 1 | C1-C2-N4-C5 -178°; C2-N4-C5-F6 73°; N4-C5-C8-C9 136° | 0.0 |
| 2 | C1-C2-N4-C5 -176°; C2-N4-C5-F6 73°; N4-C5-C8-C9 136° | 0.1 |
| 3 | C1-C2-N4-C5 13°; C2-N4-C5-F6 57°; N4-C5-C8-C9 131° | 5.5 |
| 4 | C1-C2-N4-C5 13°; C2-N4-C5-F6 64°; N4-C5-C8-C9 139° | 8.7 |
| 5 | C1-C2-N4-C5 -172°; C2-N4-C5-F6 -61°; N4-C5-C8-C9 133° | 10.6 |

CC(=O)N[C@@H](F)[P@@](C)[C@]1(NO)CCCO1

| conformer | shape | energy above the lowest (kJ/mol) |
| --- | --- | --- |
| 1 | C1-C2-N4-C5 -179°; C2-N4-C5-F6 89°; N4-C5-P7-C8 -170°; C5-P7-C9-N10 -63°; P7-C9-N10-O11 174°; hydrogen bond N4-H···O15 2.00 Å | 0.0 |
| 2 | C1-C2-N4-C5 -179°; C2-N4-C5-F6 91°; N4-C5-P7-C8 -166°; C5-P7-C9-N10 77°; P7-C9-N10-O11 175° | 5.0 |
| 3 | C1-C2-N4-C5 -178°; C2-N4-C5-F6 93°; N4-C5-P7-C8 -166°; C5-P7-C9-N10 64°; P7-C9-N10-O11 61°; hydrogen bond O11-H···O15 2.17 Å | 6.3 |
| 4 | C1-C2-N4-C5 -178°; C2-N4-C5-F6 91°; N4-C5-P7-C8 -168°; C5-P7-C9-N10 69°; P7-C9-N10-O11 66°; hydrogen bond O11-H···O15 2.11 Å | 7.1 |
| 5 | C1-C2-N4-C5 -180°; C2-N4-C5-F6 92°; N4-C5-P7-C8 -169°; C5-P7-C9-N10 68°; P7-C9-N10-O11 66°; hydrogen bond O11-H···O15 2.10 Å | 7.2 |